A distorted molecule, calculated positions (nm) and forces (kJ/mol/nm, ±9). Atoms in the order of the SMILES, hydrogens last

# C=C[C@H](COC)N/C=C/c1ccc(N)cc1

Energy above the relaxed shape: 41.8 kJ/mol

Positions:
C1 -0.0584 0.1834 0.2516
C2 -0.0188 0.2308 0.1337
C3 0.1100 0.1910 0.0634
C4 0.2056 0.3100 0.0542
O5 0.1499 0.4020 -0.0308
C6 0.2283 0.5162 -0.0505
N7 0.0949 0.1374 -0.0693
C8 0.0232 0.0180 -0.0911
C9 -0.0086 -0.0727 0.0043
C10 -0.0663 -0.2048 -0.0280
C11 -0.0511 -0.2717 -0.1491
C12 -0.1137 -0.3895 -0.1794
C13 -0.1906 -0.4532 -0.0824
N14 -0.2605 -0.5737 -0.1079
C15 -0.2093 -0.3903 0.0444
C16 -0.1415 -0.2661 0.0695
H17 0.0042 0.1196 0.3069
H18 -0.1511 0.2219 0.2974
H19 -0.0794 0.3026 0.0794
H20 0.1597 0.1189 0.1212
H21 0.3029 0.2774 0.0160
H22 0.2202 0.3534 0.1556
H23 0.1803 0.5830 -0.1177
H24 0.3290 0.4876 -0.0927
H25 0.2477 0.5663 0.0449
H26 0.0746 0.2081 -0.1372
H27 0.0052 0.0008 -0.1979
H28 0.0077 -0.0511 0.1106
H29 0.0088 -0.2241 -0.2256
H30 -0.1000 -0.4349 -0.2749
H31 -0.2122 -0.6296 -0.1802
H32 -0.2816 -0.6236 -0.0277
H33 -0.2689 -0.4339 0.1214
H34 -0.1601 -0.2210 0.1636

Forces:
C1 -933 1352 -351
C2 120 -38 -532
C3 -305 1169 -184
C4 281 -538 1056
O5 -932 891 -994
C6 1717 -716 456
N7 -658 -699 -272
C8 563 318 380
C9 209 1 -629
C10 295 627 476
C11 412 1061 -526
C12 -249 -488 667
C13 -1121 -6 1619
N14 1357 1047 -2615
C15 1798 1288 -1365
C16 -1621 -2398 -491
H17 478 -859 639
H18 577 -416 -206
H19 -56 -64 43
H20 639 -1144 945
H21 67 -132 21
H22 -31 -189 -352
H23 -521 359 -486
H24 -799 246 252
H25 -79 76 -27
H26 -42 273 -190
H27 -53 -97 516
H28 -96 -44 -537
H29 119 -51 -65
H30 63 -238 -507
H31 -652 328 887
H32 -300 -1097 1438
H33 -318 -315 254
H34 68 493 678